Geometry of CO/C=C/C(C=O)C=O, C6H8O3, calculated (isolated molecules, Å, at the energy minimum)

17
CO/C=C/C(C=O)C=O
C -0.1642 -0.7424 -2.7633
O -1.0162 -1.3793 -1.8255
C -0.8588 -1.0010 -0.5430
C 0.0025 -0.1012 -0.0574
C 0.0455 0.2269 1.4028
C 1.4417 0.1802 1.9937
O 2.4260 -0.1018 1.3604
C -0.5521 1.6059 1.6306
O 0.0722 2.5492 2.0475
H -0.4162 -1.1576 -3.7324
H 0.8821 -0.9446 -2.5318
H -0.3331 0.3354 -2.7658
H -1.5393 -1.5427 0.1009
H 0.7006 0.4242 -0.6915
H -0.5812 -0.4788 1.9619
H 1.5051 0.4284 3.0651
H -1.6147 1.6994 1.3477

Rotational constants (GHz): 2.642, 0.871, 0.748